**Bonds broken and formed (calculated, gas phase, 298.15 K, bond dissociation enthalpies in kJ/mol, machine-learned potential, ±1.8 kJ/mol)**

Nc1ncno1 + methane, C -> methylamine, CN + c1ncon1
Broken: N-C in Nc1ncno1 493.9, C-H in methane, C 438.0
Formed: N-C in methylamine, CN 352.4, C-H in c1ncon1 499.7
ΔH = 931.9 - 852.1 = 79.8 kJ/mol